# Bonds broken and formed, computed (isolated molecules, 298.15 K, bond dissociation enthalpies in kcal/mol, machine-learned potential, ±0.5 kcal/mol)

CC(=O)CC=CC(=O)CS + hydrogen chloride, Cl → O=C(Cl)CS + C=CCC(C)=O; broken C-C in CC(=O)CC=CC(=O)CS 96.7, Cl-H in hydrogen chloride, Cl 103.0; formed C-Cl in O=C(Cl)CS 82.9, C-H in C=CCC(C)=O 110.9; ΔH 199.7 - 193.8 = 5.9 kcal/mol